# Bonds broken and formed, calculated (gas phase, 298.15 K, bond dissociation enthalpies in kcal/mol, machine-learned potential, ±0.6 kcal/mol)

CC#CCOC(=S)CC(N)=O + C (methane) → CC(N)=O (acetamide) + CC#CCOC(C)=S; broken C-C in CC#CCOC(=S)CC(N)=O 75.8, C-H in C (methane) 104.7; formed C-C in CC(N)=O (acetamide) 87.7, C-H in CC#CCOC(C)=S 91.6; ΔH 180.5 - 179.3 = 1.2 kcal/mol

CP(C)C(Br)Cc1ccncc1 + ClCl (chlorine) → CP(C)C(Br)Cc1ccncc1Cl + Cl (hydrogen chloride); broken C-H in CP(C)C(Br)Cc1ccncc1 113.0, Cl-Cl in ClCl (chlorine) 57.8; formed C-Cl in CP(C)C(Br)Cc1ccncc1Cl 97.4, H-Cl in Cl (hydrogen chloride) 103.0; ΔH 170.8 - 200.4 = -29.6 kcal/mol